# Dissociation curves of C=C[C@@H]1C[C@@H]1O and F (hydrogen fluoride), O···H, calculated (isolated molecules, molecules kept rigid in the shapes that they have in contact, zero with the same shapes far apart, machine-learned potential, ±0.4 kJ/mol)

{"distance_angstrom": 1.27, "interaction_energy_kj_per_mol": -4}
{"distance_angstrom": 1.47, "interaction_energy_kj_per_mol": -37}
{"distance_angstrom": 1.67, "interaction_energy_kj_per_mol": -43}
{"distance_angstrom": 1.87, "interaction_energy_kj_per_mol": -40}
{"distance_angstrom": 2.07, "interaction_energy_kj_per_mol": -34}
{"distance_angstrom": 2.37, "interaction_energy_kj_per_mol": -24}
{"distance_angstrom": 2.67, "interaction_energy_kj_per_mol": -17}
{"distance_angstrom": 3.17, "interaction_energy_kj_per_mol": -9}
{"distance_angstrom": 3.67, "interaction_energy_kj_per_mol": -5}
{"distance_angstrom": 4.67, "interaction_energy_kj_per_mol": -2}
{"distance_angstrom": 5.67, "interaction_energy_kj_per_mol": -1}
{"distance_angstrom": 7.67, "interaction_energy_kj_per_mol": 0}